**Vibrations (computed, gas phase, harmonic)**

**COC(=O)C(=O)C(=O)c1cccs1, C8H6O4S**

Vibrational wavenumbers, cm⁻¹: 15, 44, 54, 104, 142, 151, 160, 178, 213, 232, 314, 340, 436, 438, 517, 566, 583, 677, 704, 739, 769, 783, 832, 862, 876, 889, 939, 992, 1071, 1098, 1121, 1184, 1222, 1265, 1307, 1367, 1393, 1455, 1480, 1498, 1506, 1556, 1702, 1776, 1798, 3072, 3158, 3193, 3226, 3246, 3252
Zero-point energy: 80.8 kcal/mol
Entropy at 298.15 K (vibrations below 60 cm^-1 counted as 60): 472.0 J/(mol K)
Rotational constants (GHz): 2.046, 0.357, 0.324

**CP(C)/C=C\C(=O)C[S@](C)=O, C7H13O2PS**

Vibrational wavenumbers, cm⁻¹: 13, 29, 54, 100, 119, 141, 174, 202, 205, 209, 230, 266, 283, 296, 336, 361, 389, 466, 601, 648, 675, 693, 702, 726, 729, 837, 840, 865, 890, 917, 930, 957, 973, 991, 993, 1100, 1118, 1196, 1205, 1232, 1310, 1329, 1340, 1404, 1450, 1455, 1466, 1471, 1474, 1479, 1488, 1594, 1713, 3029, 3039, 3044, 3068, 3118, 3120, 3125, 3130, 3146, 3152, 3160, 3166, 3170
Zero-point energy: 118.8 kcal/mol
Entropy at 298.15 K (vibrations below 60 cm^-1 counted as 60): 498.9 J/(mol K)
Rotational constants (GHz): 2.057, 0.356, 0.349

**C=CCCN(C)/C=C/O, C7H13NO**

Vibrational wavenumbers, cm⁻¹: 51, 57, 100, 129, 182, 218, 241, 290, 303, 335, 378, 418, 463, 528, 578, 648, 785, 800, 891, 918, 935, 954, 1002, 1024, 1042, 1090, 1111, 1144, 1154, 1210, 1235, 1292, 1300, 1313, 1327, 1337, 1394, 1401, 1412, 1457, 1460, 1486, 1494, 1503, 1527, 1694, 1722, 2964, 3027, 3035, 3072, 3075, 3094, 3124, 3137, 3139, 3146, 3236, 3237, 3835
Zero-point energy: 120.7 kcal/mol
Entropy at 298.15 K (vibrations below 60 cm^-1 counted as 60): 425.8 J/(mol K)
Rotational constants (GHz): 3.219, 0.680, 0.615

**C=CCCN(C)/C=C\O, C7H13NO**

Vibrational wavenumbers, cm⁻¹: 61, 72, 114, 137, 182, 237, 240, 308, 322, 375, 412, 545, 559, 614, 665, 706, 767, 845, 856, 931, 941, 964, 1006, 1022, 1037, 1057, 1099, 1120, 1161, 1178, 1220, 1235, 1294, 1315, 1334, 1372, 1386, 1410, 1426, 1455, 1465, 1475, 1498, 1505, 1516, 1692, 1718, 2954, 2960, 3030, 3056, 3069, 3077, 3116, 3132, 3146, 3156, 3224, 3241, 3674
Zero-point energy: 121.1 kcal/mol
Entropy at 298.15 K (vibrations below 60 cm^-1 counted as 60): 412.9 J/(mol K)
Rotational constants (GHz): 1.870, 1.401, 1.068

**O=C(CCCl)C(=O)CCc1ccccc1, C12H13ClO2**

Vibrational wavenumbers, cm⁻¹: 22, 32, 56, 59, 78, 94, 110, 135, 167, 250, 268, 306, 346, 375, 411, 414, 499, 549, 552, 570, 628, 706, 714, 727, 766, 782, 792, 845, 863, 872, 935, 962, 989, 991, 1009, 1018, 1020, 1042, 1050, 1093, 1104, 1152, 1163, 1175, 1200, 1203, 1230, 1254, 1296, 1306, 1330, 1347, 1368, 1371, 1397, 1455, 1481, 1488, 1498, 1498, 1533, 1632, 1653, 1758, 1763, 3053, 3062, 3073, 3104, 3104, 3109, 3138, 3167, 3170, 3172, 3186, 3196, 3208
Zero-point energy: 140.8 kcal/mol
Entropy at 298.15 K (vibrations below 60 cm^-1 counted as 60): 517.2 J/(mol K)
Rotational constants (GHz): 0.681, 0.431, 0.321

**O=C(O)[C@H]1[C@@H](Cl)OCCN[C@H]1C(F)F, C7H10ClF2NO3**

Vibrational wavenumbers, cm⁻¹: 63, 72, 85, 106, 149, 164, 172, 223, 247, 284, 291, 332, 371, 397, 436, 498, 534, 570, 590, 632, 695, 739, 765, 775, 834, 851, 899, 928, 945, 985, 1042, 1057, 1086, 1110, 1157, 1174, 1179, 1187, 1215, 1263, 1270, 1311, 1317, 1324, 1351, 1357, 1392, 1403, 1409, 1414, 1416, 1452, 1482, 1513, 1549, 1800, 3043, 3063, 3070, 3096, 3099, 3130, 3133, 3133, 3534, 3760
Zero-point energy: 115.7 kcal/mol
Entropy at 298.15 K (vibrations below 60 cm^-1 counted as 60): 473.9 J/(mol K)
Rotational constants (GHz): 0.825, 0.540, 0.440